**Geometry (calculated, isolated molecules, Å, at the energy minimum)**

21
C9H10O2
C 0.51 -0.92 0.29
H -1.03 0.62 -2.36
C -1.69 -0.14 0.36
H -0.95 -1.51 -1.22
C 0.43 -0.15 1.38
H -0.27 2.91 0.97
C -0.80 0.73 1.26
H -2.50 0.43 -0.10
C -0.39 1.96 0.46
H 1.17 -0.07 2.16
H 3.23 -2.52 0.54
C -0.15 1.84 -0.85
C -0.27 0.53 -1.58
H 0.16 2.70 -1.42
O 1.71 -2.40 -1.12
O 2.56 -1.92 0.90
H -1.25 1.00 2.22
H 0.67 0.31 -2.10
C -0.64 -0.63 -0.64
H -2.10 -0.98 0.92
C 1.62 -1.81 -0.07
SMILES: O=C(O)C1=C[C@H]2C=CC[C@@H]1C2

24
C10H12O2
C 0.50 -1.45 0.15
H -2.32 1.50 0.41
C 2.49 1.34 -0.93
H 1.69 1.44 1.01
C -0.63 0.49 -0.49
H 2.68 0.03 0.72
H -0.89 1.53 1.41
H 1.23 -2.13 0.56
C -0.94 -1.81 -0.15
H -0.48 1.34 -1.16
C -1.99 -0.31 1.50
H -2.55 -0.12 2.40
H -1.08 -2.82 -0.53
C 0.68 -0.14 -0.03
C -1.47 0.89 0.74
O 2.05 1.31 -2.05
H 3.93 2.42 -1.42
C -1.76 -1.56 1.10
C 1.90 0.65 0.28
H -2.13 -2.40 1.68
O 3.61 2.02 -0.60
H -0.83 -0.91 -2.13
H -2.37 -0.59 -1.29
C -1.30 -0.71 -1.17
SMILES: O=C(O)CC1=C[C@H]2C=CC[C@@H]1C2